**Geometry, calculated (gas phase, Å, at the energy minimum)**

**C=CC(C)(C)C, C6H12**

18
C=CC(C)(C)C
H -0.08 1.58 1.78
H -1.26 1.62 -1.07
H -0.97 -2.95 -1.04
C 1.47 -0.06 0.23
H 1.63 -0.86 0.95
C -0.20 1.38 -0.94
H -1.87 -0.78 -0.53
H 0.31 2.28 -0.60
H 0.20 1.10 -1.91
H -1.66 0.91 1.33
H 0.73 -2.40 -0.60
H 1.91 -0.36 -0.72
C -0.02 0.24 0.07
H 1.99 0.83 0.59
C -0.80 -0.95 -0.41
H -0.48 -0.10 2.17
C -0.60 0.68 1.42
C -0.32 -2.16 -0.70

Rotational constants (GHz): 4.468, 2.711, 2.655

**O/N=C/[C@@H]1CO[C@@H]2[C@H](F)[C@@H]21, C6H8FNO2**

18
O/N=C/[C@@H]1CO[C@@H]2[C@H](F)[C@@H]21
F 0.88 -2.02 0.43
C 0.93 -1.08 1.42
O -3.29 -0.30 -1.64
H -3.99 0.31 -1.90
H 1.13 -0.58 -1.46
C -1.30 -0.09 -0.74
H -1.27 -1.18 -0.80
H 2.39 0.52 2.02
H 1.35 1.16 -1.73
C -0.13 0.65 -0.18
H -0.33 0.65 2.05
O 2.24 0.44 -0.04
N -2.31 0.57 -1.14
C 1.16 0.40 -0.98
H -0.37 1.71 -0.18
C 1.75 0.15 1.23
C 0.24 0.24 1.23
H 0.90 -1.53 2.40

Rotational constants (GHz): 2.685, 0.827, 0.751

**O/N=C/[C@@H]1CO[C@H]2[C@@H](F)[C@H]21, C6H8FNO2**

18
O/N=C/[C@@H]1CO[C@H]2[C@@H](F)[C@H]21
H -2.92 -3.40 0.22
H 0.25 -0.78 1.43
C 2.15 0.82 -0.22
C 1.04 -0.14 -0.50
N -1.62 -2.08 0.44
C -0.42 1.21 0.84
C 0.96 1.30 -0.98
C -0.07 -0.26 0.53
C -1.23 -0.98 -0.07
H -1.49 1.36 1.01
O -0.05 1.97 -0.30
O -2.72 -2.59 -0.27
H 1.22 -0.98 -1.16
H -1.72 -0.57 -0.95
H 0.13 1.55 1.71
H 3.08 0.69 -0.76
F 2.37 1.26 1.05
H 1.05 1.61 -2.01

Rotational constants (GHz): 3.194, 0.723, 0.694

**O/N=C/c1cn(CCCc2ccnnn2)cn1, C10H12N6O**

29
O/N=C/c1cn(CCCc2ccnnn2)cn1
H -0.55 2.89 1.28
C 1.86 -0.44 2.07
C -1.53 1.14 0.56
N -0.68 -2.05 -0.90
C -0.99 -1.26 0.10
H -0.39 2.66 -0.46
H -1.03 -1.55 1.14
N 1.34 -0.45 4.39
C -1.15 0.03 -1.66
C 1.94 -1.00 3.33
N 0.65 0.66 4.24
C 0.99 1.50 0.69
C -0.38 2.15 0.51
H 2.33 -0.89 1.21
C -0.50 -1.79 -3.34
C 1.14 0.74 1.98
H 2.48 -1.91 3.53
H 1.75 2.27 0.67
H -0.39 -1.14 -6.22
N -1.29 0.00 -0.30
O -0.28 -1.79 -5.53
N 0.54 1.26 3.06
H 1.20 0.82 -0.14
H -0.23 -2.84 -3.41
C -0.78 -1.25 -2.02
N -0.59 -1.05 -4.38
H -1.65 0.76 1.57
H -1.32 0.91 -2.25
H -2.47 1.62 0.28

Rotational constants (GHz): 1.114, 0.219, 0.204